Bonds broken and formed (calculated, gas phase, 298.15 K, bond dissociation enthalpies in kcal/mol, ±0.6 kcal/mol)

COC(N)C(=O)OC[N+](=O)[O-] + water, O → methanol, CO + NC(O)C(=O)OC[N+](=O)[O-]; broken C-O in COC(N)C(=O)OC[N+](=O)[O-] 86.6, O-H in water, O 118.6; formed C-O in methanol, CO 91.8, O-H in NC(O)C(=O)OC[N+](=O)[O-] 109.2; ΔH 205.2 - 201.0 = 4.2 kcal/mol

NCC([SiH3])Cc1ccc(Cl)cc1 + chlorine, ClCl → NC(Cl)C([SiH3])Cc1ccc(Cl)cc1 + hydrogen chloride, Cl; broken C-H in NCC([SiH3])Cc1ccc(Cl)cc1 91.1, Cl-Cl in chlorine, ClCl 57.8; formed C-Cl in NC(Cl)C([SiH3])Cc1ccc(Cl)cc1 83.2, H-Cl in hydrogen chloride, Cl 103.0; ΔH 148.9 - 186.2 = -37.3 kcal/mol

O=CC(Cc1ccccc1)c1ccc(F)cc1 + water, O → Oc1ccc(F)cc1 + O=CCCc1ccccc1; broken C-C in O=CC(Cc1ccccc1)c1ccc(F)cc1 94.1, O-H in water, O 118.6; formed C-O in Oc1ccc(F)cc1 111.1, C-H in O=CCCc1ccccc1 90.5; ΔH 212.7 - 201.6 = 11.1 kcal/mol